Computed heats of reaction (gas phase, 298.15 K, ±0.7 kcal/mol):

reaction,type,heat of reaction (kcal/mol),ΔG (kcal/mol)
NCN=CC=Cc1ccncc1 + O -> NCN=CC(O)Cc1ccncc1,addition of water to the C=C bond,-6.7,5.2
NCN=CC=Cc1ccncc1 + Cl -> NCN=CCC(Cl)c1ccncc1,addition of hydrogen chloride to the C=C bond,-6.6,4.8
NCN=CC=Cc1ccncc1 + ClCl -> NC(Cl)N=CC=Cc1ccncc1 + Cl,chlorination of a saturated carbon,-34.1,-33.3
NCN=CC=Cc1ccncc1 + O[N+](=O)[O-] -> NCN=CC=Cc1ccncc1[N+](=O)[O-] + O,nitration of the aromatic ring with nitric acid,-24.7,-23.1